Computed proton affinities (gas phase, 298.15 K, ±0.5 kcal/mol)

C#CCNC(=S)NCl:

| ion formed | atom | proton affinity (kcal/mol) |
| --- | --- | --- |
| C#CCNC(=[SH+])NCl | S | 210.9 |

C=CCNC(N)=S:

| ion formed | atom | proton affinity (kcal/mol) |
| --- | --- | --- |
| C=CCNC(N)=[SH+] | S | 220.6 |

C=CNC(=S)NCF:

| ion formed | atom | proton affinity (kcal/mol) |
| --- | --- | --- |
| C=CNC(=[SH+])NCF | S | 213.5 |

C=CNC(=S)NCl:

| ion formed | atom | proton affinity (kcal/mol) |
| --- | --- | --- |
| C=CNC(=[SH+])NCl | S | 208.6 |

C=CNC(N)=S:

| ion formed | atom | proton affinity (kcal/mol) |
| --- | --- | --- |
| C=CNC(N)=[SH+] | S | 215.4 |

CC#CNC(=S)NS:

| ion formed | atom | proton affinity (kcal/mol) |
| --- | --- | --- |
| CC#CNC(=[SH+])NS | S | 216.5 |

CC(=O)NNC(N)=S:

| ion formed | atom | proton affinity (kcal/mol) |
| --- | --- | --- |
| CC(=O)NNC(N)=[SH+] | S | 215.2 |
| CC(=[OH+])NNC(N)=S | O | 210.2 |